Relaxed molecules, calculated positions (Å). Atoms in the order of the SMILES, hydrogens last

CSCN(C=O)CC(C)C

atom  x (Å)   y (Å)   z (Å)
C1    -2.872  -1.194  1.947
S2    -1.122  -1.393  2.322
C3    -0.499  -1.596  0.635
N4    -0.646  -0.421  -0.189
C5    -1.599  -0.405  -1.157
O6    -2.345  -1.325  -1.428
C7    0.164   0.747   0.097
C8    1.625   0.613   -0.329
C9    1.744   0.403   -1.832
C10   2.387   1.853   0.118
H11   -3.037  -0.315  1.331
H12   -3.259  -2.074  1.439
H13   -3.384  -1.065  2.897
H14   0.554   -1.855  0.740
H15   -1.026  -2.409  0.144
H16   -1.627  0.556   -1.693
H17   -0.282  1.597   -0.425
H18   0.102   0.951   1.168
H19   2.054   -0.254  0.181
H20   1.334   1.261   -2.368
H21   2.788   0.294   -2.126
H22   1.206   -0.487  -2.157
H23   1.980   2.745   -0.362
H24   2.321   1.993   1.197
H25   3.439   1.783   -0.151

O=C1OC[C@H](C2CCC2)[C@@H]1S

atom  x (Å)   y (Å)   z (Å)
O1    -0.990  3.363   -2.101
C2    -0.400  2.462   -1.583
O3    0.949   2.412   -1.504
C4    1.363   1.186   -0.877
C5    0.155   0.715   -0.071
C6    0.165   -0.754  0.274
C7    1.182   -1.260  1.324
C8    0.092   -2.225  1.839
C9    -0.961  -1.312  1.173
C10   -0.994  1.220   -0.939
S11   -1.396  0.039   -2.270
H12   1.626   0.471   -1.656
H13   2.234   1.405   -0.267
H14   0.121   1.291   0.860
H15   0.246   -1.356  -0.634
H16   2.122   -1.681  0.971
H17   1.393   -0.481  2.058
H18   0.022   -2.386  2.911
H19   0.150   -3.189  1.337
H20   -1.310  -0.546  1.868
H21   -1.818  -1.771  0.687
H22   -1.894  1.468   -0.386
H23   -2.056  0.933   -3.016

C#CCC(=C=O)CC(N)=O

atom  x (Å)   y (Å)   z (Å)
C1    1.016   -2.390  2.022
C2    0.193   -1.625  1.586
C3    -0.780  -0.680  1.034
C4    -0.120  0.609   0.590
C5    -0.386  1.727   1.230
O6    -0.633  2.720   1.786
C7    0.911   0.583   -0.506
C8    0.374   0.294   -1.903
N9    -0.926  0.623   -2.116
O10   1.084   -0.185  -2.763
H11   1.732   -3.069  2.412
H12   -1.275  -1.142  0.178
H13   -1.551  -0.478  1.777
H14   1.659   -0.182  -0.298
H15   1.441   1.535   -0.566
H16   -1.284  0.551   -3.050
H17   -1.455  1.104   -1.413

COC#CCC(=O)O

atom  x (Å)   y (Å)   z (Å)
C1    2.382   -0.369  -1.880
O2    1.074   -0.868  -2.216
C3    0.209   -0.701  -1.255
C4    -0.591  -0.549  -0.372
C5    -1.567  -0.331  0.686
C6    -1.182  0.790   1.625
O7    -0.180  1.448   1.590
O8    -2.145  0.966   2.555
H9    2.991   -0.513  -2.764
H10   2.318   0.686   -1.623
H11   2.785   -0.933  -1.041
H12   -2.547  -0.088  0.275
H13   -1.707  -1.225  1.297
H14   -1.842  1.683   3.124